# Bonds broken and formed, calculated (gas phase, 298.15 K, bond dissociation enthalpies in kJ/mol, machine-learned potential, ±2 kJ/mol)

CC(CCl)CC(N)=O + chlorine, ClCl -> CC(CCl)CC(=O)Cl + NCl
Broken: C-N in CC(CCl)CC(N)=O 416.1, Cl-Cl in chlorine, ClCl 242.0
Formed: C-Cl in CC(CCl)CC(=O)Cl 354.3, N-Cl in NCl 256.4
ΔH = 658.1 - 610.7 = 47.4 kJ/mol

CC(CCl)CC1CC1 + hydrogen bromide, Br -> CC(Br)CCl + methylcyclopropane, CC1CC1
Broken: C-C in CC(CCl)CC1CC1 354.1, Br-H in hydrogen bromide, Br 364.7
Formed: C-Br in CC(Br)CCl 290.2, C-H in methylcyclopropane, CC1CC1 412.2
ΔH = 718.8 - 702.4 = 16.4 kJ/mol